Calculated conformers (gas phase, atoms numbered as in the SMILES, hydrogens last, ±0.4 kJ/mol)

CCCN[C@H](OC(=O)c1nnns1)C(=O)N[C@@H]1CCCCN1:

{"conformer": "1", "shape": "C1-C2-C3-N4 -64°; C2-C3-N4-C5 170°; C3-N4-C5-O6 53°; N4-C5-O6-C7 158°; C5-O6-C7-O8 -15°; N16 on C17 equatorial", "delta_e_kj_per_mol": 0.00}
{"conformer": "2", "shape": "C1-C2-C3-N4 55°; C2-C3-N4-C5 75°; C3-N4-C5-O6 -67°; N4-C5-O6-C7 155°; C5-O6-C7-O8 2°; N16 on C17 equatorial; hydrogen bond N16-H···O8 2.12 Å", "delta_e_kj_per_mol": 5.31}
{"conformer": "3", "shape": "C1-C2-C3-N4 -180°; C2-C3-N4-C5 -171°; C3-N4-C5-O6 -58°; N4-C5-O6-C7 151°; C5-O6-C7-O8 4°; hydrogen bond N16-H···O8 2.28 Å", "delta_e_kj_per_mol": 20.30}
{"conformer": "4", "shape": "C1-C2-C3-N4 179°; C2-C3-N4-C5 -180°; C3-N4-C5-O6 -68°; N4-C5-O6-C7 155°; C5-O6-C7-O8 -10°", "delta_e_kj_per_mol": 26.66}

CP(C)COCOCO:

{"conformer": "1", "shape": "C1-P2-C4-O5 49°; P2-C4-O5-C6 177°; C4-O5-C6-O7 -68°; O5-C6-O7-C8 -71°; C6-O7-C8-O9 -71°", "delta_e_kj_per_mol": 0.00}
{"conformer": "2", "shape": "C1-P2-C4-O5 75°; P2-C4-O5-C6 82°; C4-O5-C6-O7 70°; O5-C6-O7-C8 71°; C6-O7-C8-O9 72°", "delta_e_kj_per_mol": 5.03}
{"conformer": "3", "shape": "C1-P2-C4-O5 50°; P2-C4-O5-C6 -179°; C4-O5-C6-O7 66°; O5-C6-O7-C8 59°; C6-O7-C8-O9 -95°", "delta_e_kj_per_mol": 5.92}
{"conformer": "4", "shape": "C1-P2-C4-O5 48°; P2-C4-O5-C6 176°; C4-O5-C6-O7 179°; O5-C6-O7-C8 62°; C6-O7-C8-O9 -86°; hydrogen bond O9-H···O5 2.08 Å", "delta_e_kj_per_mol": 9.61}
{"conformer": "5", "shape": "C1-P2-C4-O5 51°; P2-C4-O5-C6 -180°; C4-O5-C6-O7 -176°; O5-C6-O7-C8 72°; C6-O7-C8-O9 71°", "delta_e_kj_per_mol": 10.37}

CCc1ccc2c(c1C(C)C)CCC2:

{"conformer": "1", "shape": "C1-C2-C3-C4 -97°; C7-C8-C9-C10 -74°", "delta_e_kj_per_mol": 0.00}
{"conformer": "2", "shape": "C1-C2-C3-C4 4°; C7-C8-C9-C10 -77°", "delta_e_kj_per_mol": 4.62}
{"conformer": "3", "shape": "C1-C2-C3-C4 -76°; C7-C8-C9-C10 -104°", "delta_e_kj_per_mol": 5.69}
{"conformer": "4", "shape": "C1-C2-C3-C4 -77°; C7-C8-C9-C10 -109°", "delta_e_kj_per_mol": 5.94}
{"conformer": "5", "shape": "C1-C2-C3-C4 98°; C7-C8-C9-C10 -82°", "delta_e_kj_per_mol": 13.32}